**Enthalpies of isomers, calculated (gas phase, 298.15 K)**

C10H15N9O (±0.9 kcal/mol):

isomer,enthalpy above the lowest of these (kcal/mol)
C=C(c1cc(CNc2n[nH]nc2NO)nnn1)N(C)C,69.5
CCNc1cc([C@H](O)Nc2nnncc2NN)ncn1,0.0

C10H19OP (±0.5 kcal/mol):

isomer,enthalpy above the lowest of these (kcal/mol)
C=C[C@H]1C[C@@H](P(C)C)[C@@](C)(O)C1,15.2
CC(=O)[C@H]1CCCC[C@@H]1P(C)C,0.0
CP(C)[C@]1(C)CO[C@H]2CCC[C@H]21,11.1
CP(C)[C@H]1CC[C@H]2OCC[C@H]2C1,7.4
C[C@H]1C[C@H]2CC[C@H](P(C)C)[C@H]2O1,5.8

C5H8O3S (±0.4 kcal/mol):

isomer,enthalpy above the lowest of these (kcal/mol)
C[S@](=O)CO/C=C/C=O,38.1
CC(=O)O/C=C\OCS,12.8
C[S@](=O)/C=C/OCC=O,42.4
COC(=O)CO/C=C\S,14.7
CC(=O)O/C=C/[S@](C)=O,17.6
CSCO/C=C/C(=O)O,0.0

C9H11N (±0.2 kcal/mol):

isomer,enthalpy above the lowest of these (kcal/mol)
NC[C@H]1C=CC2=CC=C[C@@H]21,1.6
NC[C@H]1C=CC2=CC=C[C@H]21,0.0